# Calculated bonds broken and formed (isolated molecules, 298.15 K, bond dissociation enthalpies in kJ/mol, machine-learned potential, ±2 kJ/mol)

C#Cc1ccc(C(C)=O)nc1 + O → C#Cc1ccc(C(=O)O)nc1 + C
Broken: C-C in C#Cc1ccc(C(C)=O)nc1 371.9, O-H in O 496.4
Formed: C-O in C#Cc1ccc(C(=O)O)nc1 471.9, C-H in C 438.0
ΔH = 868.3 - 909.9 = -41.6 kJ/mol

CN(C)C1C=CC=CC=C1 + N → CN(C)N + C1=CC=CCC=C1
Broken: N-C in CN(C)C1C=CC=CC=C1 226.3, N-H in N 448.6
Formed: N-N in CN(C)N 260.9, C-H in C1=CC=CCC=C1 311.2
ΔH = 674.9 - 572.1 = 102.8 kJ/mol

C=CCCCCCc1ccccc1 + BrBr → C=CCCC(Br)CCc1ccccc1 + Br
Broken: C-H in C=CCCCCCc1ccccc1 410.7, Br-Br in BrBr 192.5
Formed: C-Br in C=CCCC(Br)CCc1ccccc1 302.8, H-Br in Br 364.7
ΔH = 603.2 - 667.5 = -64.3 kJ/mol

CC(=O)Oc1ccc(C=O)[nH]1 + ClCl → O=Cc1ccc(OC(=O)CCl)[nH]1 + Cl
Broken: C-H in CC(=O)Oc1ccc(C=O)[nH]1 410.2, Cl-Cl in ClCl 242.0
Formed: C-Cl in O=Cc1ccc(OC(=O)CCl)[nH]1 312.3, H-Cl in Cl 431.1
ΔH = 652.2 - 743.4 = -91.2 kJ/mol